## Reaction thermochemistry, calculated (gas phase, 298.15 K, machine-learned potential, ±2 kJ/mol)

reaction	heat of reaction (kJ/mol)	ΔG (kJ/mol)
COCC(C)N=[N+]=[N-] + ClCl ⇌ CC(COCCl)N=[N+]=[N-] + Cl	-135	-132
COCC(C)N=[N+]=[N-] + [H][H] ⇌ COCC(C)N + N#N	-321	-327
COCC(C)N=[N+]=[N-] + C ⇌ CC(C)N=[N+]=[N-] + COC	22	16
COCC(C)N=[N+]=[N-] + ClCl ⇌ COCC(CCl)N=[N+]=[N-] + Cl	-113	-110
COCC(C)N=[N+]=[N-] + C ⇌ CC + COCCN=[N+]=[N-]	25	21
COCC(C)N=[N+]=[N-] + C#C ⇌ COCC(C)n1ccnn1	-275	-222